**Reaction enthalpies from bond strengths (calculated, gas phase, 298.15 K, bond dissociation enthalpies in kJ/mol, ±2 kJ/mol)**

NCc1nnns1 + chlorine (ClCl) → NCl + ClCc1nnns1
Broken: N-C in NCc1nnns1 319.7, Cl-Cl in chlorine (ClCl) 242.0
Formed: N-Cl in NCl 256.4, C-Cl in ClCc1nnns1 297.0
ΔH = 561.7 - 553.4 = 8.3 kJ/mol

C=CCSSCCC#N + ammonia (N) → C=CCSSCN + acetonitrile (CC#N)
Broken: C-C in C=CCSSCCC#N 325.2, N-H in ammonia (N) 448.6
Formed: C-N in C=CCSSCN 345.3, C-H in acetonitrile (CC#N) 403.1
ΔH = 773.8 - 748.4 = 25.4 kJ/mol

CCCNC(=O)C(N)N + hydrogen fluoride (F) → CCCNC(=O)C(N)F + ammonia (N)
Broken: C-N in CCCNC(=O)C(N)N 330.0, F-H in hydrogen fluoride (F) 570.3
Formed: C-F in CCCNC(=O)C(N)F 439.9, N-H in ammonia (N) 448.6
ΔH = 900.3 - 888.5 = 11.8 kJ/mol